Bond dissociation enthalpies (calculated, gas phase, 298.15 K, ±3 kJ/mol)

OC(C=CCl)Oc1ccccc1

bond: radicals formed, bond dissociation enthalpy (kJ/mol)
C-O: [OH] + ClC=C[CH]Oc1ccccc1, 347.3
C-C: O[CH]Oc1ccccc1 + [CH]=CCl, 417.9
C-Cl: [CH]=CC(O)Oc1ccccc1 + [Cl], 399.0
C-O: O[CH]C=CCl + [O]c1ccccc1, 226.6
C-O: [O]C(O)C=CCl + [c]1ccccc1, 425.3
O-H: [O]C(C=CCl)Oc1ccccc1 + [H], 451.6
C-H: O[C](C=CCl)Oc1ccccc1 + [H], 342.1
C-H: OC([C]=CCl)Oc1ccccc1 + [H], 470.3
C-H: OC(C=[C]Cl)Oc1ccccc1 + [H], 458.9
C-H: OC(C=CCl)Oc1[c]cccc1 + [H], 471.7
C-H: OC(C=CCl)Oc1c[c]ccc1 + [H], 471.0
C-H: OC(C=CCl)Oc1cc[c]cc1 + [H], 475.5

OC(C=COc1ccccc1)c1ccc(Cl)cc1

C-O: [OH] + Clc1ccc([CH]C=COc2ccccc2)cc1, 317.0
C-C: O[CH]c1ccc(Cl)cc1 + [CH]=COc1ccccc1, 370.3
C-O: [CH]=CC(O)c1ccc(Cl)cc1 + [O]c1ccccc1, 335.1
C-O: [O]C=CC(O)c1ccc(Cl)cc1 + [c]1ccccc1, 323.2
C-C: O[CH]C=COc1ccccc1 + Clc1cc[c]cc1, 343.6
C-Cl: OC(C=COc1ccccc1)c1cc[c]cc1 + [Cl], 407.3
O-H: [O]C(C=COc1ccccc1)c1ccc(Cl)cc1 + [H], 447.3
C-H: O[C](C=COc1ccccc1)c1ccc(Cl)cc1 + [H], 295.5
C-H: OC([C]=COc1ccccc1)c1ccc(Cl)cc1 + [H], 472.0
C-H: OC(C=[C]Oc1ccccc1)c1ccc(Cl)cc1 + [H], 453.3
C-H: OC(C=COc1[c]cccc1)c1ccc(Cl)cc1 + [H], 474.1
C-H: OC(C=COc1c[c]ccc1)c1ccc(Cl)cc1 + [H], 472.4
C-H: OC(C=COc1cc[c]cc1)c1ccc(Cl)cc1 + [H], 475.8
C-H: OC(C=COc1ccccc1)c1[c]cc(Cl)cc1 + [H], 473.8
C-H: OC(C=COc1ccccc1)c1c[c]c(Cl)cc1 + [H], 478.4